**Geometry, computed (isolated molecules, Å, at the energy minimum)**

25
C11H12O2
H -0.61 -2.81 -3.88
C 0.08 1.75 0.80
H -1.29 -1.33 0.70
C 1.03 0.35 2.53
H 2.18 1.08 4.20
H 0.38 -2.05 -5.26
H 0.18 0.15 -4.15
C -0.67 -0.51 1.03
H 0.04 2.71 0.30
C -0.16 -1.94 -4.33
H -2.53 0.27 -0.72
C 1.99 0.15 3.67
C -1.00 -0.62 -2.46
C 0.96 1.57 1.87
H 1.61 -0.58 4.38
C -0.26 -0.75 -3.74
C -0.74 0.71 0.37
H -1.97 1.95 -0.86
C 0.21 -0.69 2.10
O -0.99 0.66 -2.04
H 1.58 2.40 2.20
H 0.24 -1.64 2.61
C -1.66 0.91 -0.79
O -1.54 -1.52 -1.87
H 2.95 -0.22 3.30

Structure: C=CC(=O)OCc1ccc(C)cc1

31
C12H15NO3
C -2.45 1.38 1.02
C 1.10 -1.59 -0.89
O -3.98 3.56 0.52
H -0.13 3.83 0.62
O -2.26 4.84 0.27
O 0.17 -1.97 1.45
C 1.29 -3.05 -1.33
C 1.26 -1.58 0.62
H -1.07 -1.62 -0.88
H -0.38 -0.03 -1.24
C 2.22 -0.73 -1.47
H -2.01 -0.67 1.46
H 3.20 -1.07 -1.13
N -2.78 3.76 0.51
C 0.68 -0.64 1.60
H 1.38 1.90 1.10
C -0.25 -1.10 -1.39
H 2.27 -3.43 -1.01
C -0.23 0.49 1.30
H -3.53 1.27 1.01
H 2.10 0.32 -1.18
C -1.89 2.63 0.78
C -0.52 2.84 0.81
C -1.61 0.31 1.28
H 2.20 -2.03 0.93
H -0.33 -1.30 -2.46
H 1.23 -3.13 -2.41
C 0.31 1.76 1.07
H 2.20 -0.78 -2.56
H 0.52 -3.68 -0.89
H 1.26 -0.50 2.51

Structure: CC(C)(C)[C@@H]1O[C@@H]1c1ccc([N+](=O)[O-])cc1